## Electron affinities of radicals (computed, gas phase, 298.15 K, from a machine-learned potential, ±1.9 kJ/mol)

radical,anion,electron affinity (kJ/mol)
[O]B(O)c1nnns1,[O-]B(O)c1nnns1,387.2
[O]B(O)c1nnon1,[O-]B(O)c1nnon1,385.5
[O]B(O)c1noc(Cl)n1,[O-]B(O)c1noc(Cl)n1,363.0
[O]B(O)n1ccnc1,[O-]B(O)n1ccnc1,387.3
[O]B(O)n1ccnn1,[O-]B(O)n1ccnn1,403.7
[O]B(O)n1cncn1,[O-]B(O)n1cncn1,392.8